Calculated reaction thermochemistry (gas phase, 298.15 K, ±3 kJ/mol)

reaction: type | heat of reaction (kJ/mol)
Fc1nnnn1C#CS + hydrogen, [H][H] = Fc1nnnn1C=CS: hydrogenation of the C#C bond to C=C | -227.4
CN(C)C1COC(=O)C1 + chlorine, ClCl = CN(C)C1CC(=O)OC1Cl + hydrogen chloride, Cl: chlorination of a saturated carbon | -128.0
CN(C)C1COC(=O)C1 + chlorine, ClCl = CN(C)C1COC(=O)C1Cl + hydrogen chloride, Cl: chlorination of a saturated carbon | -103.4